Calculated bond strengths (isolated molecules, 298.15 K, ±2 kJ/mol)

**CCc1cc(SC)nc(S(C)(=O)=O)n1**

bond,radicals formed,bond dissociation enthalpy (kJ/mol)
C-H,CCc1[c]c(SC)nc(S(C)(=O)=O)n1 + [H],481
C-H,[CH2]S(=O)(=O)c1nc(CC)cc(SC)n1 + [H],439
C-H,[CH2]Cc1cc(SC)nc(S(C)(=O)=O)n1 + [H],427
C-C,[CH2]C + CSc1c[c]nc(S(C)(=O)=O)n1,426
C-H,[CH2]Sc1cc(CC)nc(S(C)(=O)=O)n1 + [H],401
C-H,C[CH]c1cc(SC)nc(S(C)(=O)=O)n1 + [H],369
C-S,CCc1c[c]nc(S(C)(=O)=O)n1 + C[S],367
C-C,[CH3] + [CH2]c1cc(SC)nc(S(C)(=O)=O)n1,336
C-S,CCc1cc([S])nc(S(C)(=O)=O)n1 + [CH3],329
C-S,CCc1cc(SC)n[c]n1 + C[S](=O)=O,313
C-S,CCc1cc(SC)nc([S](=O)=O)n1 + [CH3],310

**CCc1nc(C#N)cc(OC(C)=O)n1**

bond,radicals formed,bond dissociation enthalpy (kJ/mol)
C-C,CCc1n[c]cc(OC(C)=O)n1 + [C]#N,520
C-H,CCc1nc(C#N)[c]c(OC(C)=O)n1 + [H],484
C-C,[CH2]C + CC(=O)Oc1cc(C#N)n[c]n1,434
C-H,[CH2]Cc1nc(C#N)cc(OC(C)=O)n1 + [H],429
C-H,[CH2]C(=O)Oc1cc(C#N)nc(CC)n1 + [H],412
C-O,CCc1n[c]cc(C#N)n1 + CC([O])=O,411
C-C,CCc1nc(C#N)cc(O[C]=O)n1 + [CH3],390
C-H,C[CH]c1nc(C#N)cc(OC(C)=O)n1 + [H],369
C-O,CCc1nc([O])cc(C#N)n1 + C[C]=O,365
C-C,[CH3] + [CH2]c1nc(C#N)cc(OC(C)=O)n1,338

**CCc1nc(C(=O)O)cc(C(F)(F)F)n1**

bond,radicals formed,bond dissociation enthalpy (kJ/mol)
C-H,CCc1nc(C(=O)O)[c]c(C(F)(F)F)n1 + [H],497
C-F,CCc1nc([C](F)F)cc(C(=O)O)n1 + [F],489
O-H,CCc1nc(C([O])=O)cc(C(F)(F)F)n1 + [H],474
C-O,CCc1nc([C]=O)cc(C(F)(F)F)n1 + [OH],472
C-C,[CH2]C + O=C(O)c1cc(C(F)(F)F)n[c]n1,438
C-H,[CH2]Cc1nc(C(=O)O)cc(C(F)(F)F)n1 + [H],429
C-C,CCc1n[c]cc(C(=O)O)n1 + F[C](F)F,426
C-C,CCc1n[c]cc(C(F)(F)F)n1 + O=[C]O,416
C-H,C[CH]c1nc(C(=O)O)cc(C(F)(F)F)n1 + [H],368
C-C,[CH3] + [CH2]c1nc(C(=O)O)cc(C(F)(F)F)n1,338

**CCc1nc(CO)cc(C(F)(F)F)n1**

bond,radicals formed,bond dissociation enthalpy (kJ/mol)
C-F,CCc1nc(CO)cc([C](F)F)n1 + [F],494
C-H,CCc1nc(CO)[c]c(C(F)(F)F)n1 + [H],486
O-H,CCc1nc(C[O])cc(C(F)(F)F)n1 + [H],446
C-C,[CH2]C + OCc1cc(C(F)(F)F)n[c]n1,434
C-C,CCc1n[c]cc(CO)n1 + F[C](F)F,431
C-H,[CH2]Cc1nc(CO)cc(C(F)(F)F)n1 + [H],428
C-C,CCc1n[c]cc(C(F)(F)F)n1 + [CH2]O,409
C-H,C[CH]c1nc(CO)cc(C(F)(F)F)n1 + [H],369
C-O,[CH2]c1cc(C(F)(F)F)nc(CC)n1 + [OH],355
C-C,[CH3] + [CH2]c1nc(CO)cc(C(F)(F)F)n1,338
C-H,CCc1nc([CH]O)cc(C(F)(F)F)n1 + [H],328

**CCc1nc(N)cc(Cl)n1**

bond,radicals formed,bond dissociation enthalpy (kJ/mol)
C-H,CCc1nc(N)[c]c(Cl)n1 + [H],485
C-N,CCc1n[c]cc(Cl)n1 + [NH2],452
C-H,[CH2]Cc1nc(N)cc(Cl)n1 + [H],428
C-C,[CH2]C + Nc1cc(Cl)n[c]n1,427
N-H,CCc1nc([NH])cc(Cl)n1 + [H],422
C-Cl,CCc1n[c]cc(N)n1 + [Cl],389
C-H,C[CH]c1nc(N)cc(Cl)n1 + [H],371
C-C,[CH3] + [CH2]c1nc(N)cc(Cl)n1,338

**CCc1nc(N)cc(NC(C)=O)n1**

bond,radicals formed,bond dissociation enthalpy (kJ/mol)
C-H,CCc1nc(N)[c]c(NC(C)=O)n1 + [H],483
C-N,CCc1n[c]cc(N)n1 + CC([NH])=O,471
C-N,CCc1n[c]cc(NC(C)=O)n1 + [NH2],454
N-H,CCc1nc(N)cc([N]C(C)=O)n1 + [H],443
C-H,[CH2]Cc1nc(N)cc(NC(C)=O)n1 + [H],426
N-H,CCc1nc([NH])cc(NC(C)=O)n1 + [H],424
C-C,[CH2]C + CC(=O)Nc1cc(N)n[c]n1,423
C-H,[CH2]C(=O)Nc1cc(N)nc(CC)n1 + [H],410
C-N,CCc1nc([NH])cc(N)n1 + C[C]=O,382
C-H,C[CH]c1nc(N)cc(NC(C)=O)n1 + [H],374
C-C,CCc1nc(N)cc(N[C]=O)n1 + [CH3],371
C-C,[CH3] + [CH2]c1nc(N)cc(NC(C)=O)n1,339

**CCc1nc(S)cc(C2CC2)n1**

bond,radicals formed,bond dissociation enthalpy (kJ/mol)
C-H,CCc1nc(S)[c]c(C2CC2)n1 + [H],473
C-C,CCc1n[c]cc(S)n1 + [CH]1CC1,460
C-H,CCc1nc(S)cc(C2[CH]C2)n1 + [H],455
C-H,CCc1nc(S)cc([C]2CC2)n1 + [H],422
C-H,[CH2]Cc1nc(S)cc(C2CC2)n1 + [H],420
C-C,[CH2]C + Sc1cc(C2CC2)n[c]n1,416
C-H,C[CH]c1nc(S)cc(C2CC2)n1 + [H],371
S-H,CCc1nc([S])cc(C2CC2)n1 + [H],364
C-S,CCc1n[c]cc(C2CC2)n1 + [SH],349
C-C,[CH3] + [CH2]c1nc(S)cc(C2CC2)n1,334

**CCc1nc(SC)cc([N+](=O)[O-])n1**

bond,radicals formed,bond dissociation enthalpy (kJ/mol)
C-H,CCc1nc(SC)[c]c([N+](=O)[O-])n1 + [H],490
C-C,[CH2]C + CSc1cc([N+](=O)[O-])n[c]n1,433
C-H,[CH2]Cc1nc(SC)cc([N+](=O)[O-])n1 + [H],428
C-H,[CH2]Sc1cc([N+](=O)[O-])nc(CC)n1 + [H],399
C-H,C[CH]c1nc(SC)cc([N+](=O)[O-])n1 + [H],369
C-S,CCc1n[c]cc([N+](=O)[O-])n1 + C[S],362
C-C,[CH3] + [CH2]c1nc(SC)cc([N+](=O)[O-])n1,337
C-S,CCc1nc([S])cc([N+](=O)[O-])n1 + [CH3],329
C-N,CCc1n[c]cc(SC)n1 + O=[N+][O-],271